**Calculated tautomeric equilibria (isolated molecules, 298.15 K, machine-learned potential, ±1.6 kJ/mol)**

| tautomer A | tautomer B | ΔH (A to B) (kJ/mol) | ΔG (A to B) (kJ/mol) |
| --- | --- | --- | --- |
| CN(C)c1nnc(N)s1 | CN(C)c1n[nH]c(=N)s1 | 23 | 23 |
| CN(C)c1nnc(NCCC2(C)CCOC2)o1 | CN(C)c1n[nH]c(=NCCC2(C)CCOC2)o1 | 35 | 32 |
| CN(C)c1nnc[nH]1 | CN(C)c1nc[nH]n1 | -33 | -32 |
| CN(C)c1nnc[nH]1 | CN(C)c1ncn[nH]1 | -30 | -30 |